Computed bonds broken and formed (isolated molecules, 298.15 K, bond dissociation enthalpies in kJ/mol, ±2 kJ/mol)

CCC(O)COOC + ClCl (chlorine) → CCCl (chloroethane) + COOCC(O)Cl: ΔH -96.7 kJ/mol
  broken: C-C in CCC(O)COOC 360.3, Cl-Cl in ClCl (chlorine) 242.0
  formed: C-Cl in CCCl (chloroethane) 354.2, C-Cl in COOCC(O)Cl 344.8

CSN1CC(CO)CC1=O + [H][H] (hydrogen) → C (methane) + O=C1CC(CO)CN1S: ΔH -41.6 kJ/mol
  broken: C-S in CSN1CC(CO)CC1=O 269.1, H-H in [H][H] (hydrogen) 435.4
  formed: C-H in C (methane) 438.0, S-H in O=C1CC(CO)CN1S 308.1

CC(=O)OCOC(=O)NCC1CC1 + S (hydrogen sulfide) → SC1CC1 (mercaptocyclopropane) + CNC(=O)OCOC(C)=O: ΔH 27.1 kJ/mol
  broken: C-C in CC(=O)OCOC(=O)NCC1CC1 390.5, S-H in S (hydrogen sulfide) 380.5
  formed: C-S in SC1CC1 (mercaptocyclopropane) 349.3, C-H in CNC(=O)OCOC(C)=O 394.6